Vibrations (calculated, gas phase, harmonic)

Cc1c(C(N)=O)cnc2c1cnc1ccc(CO)cc12, C15H13N3O2

Harmonic vibrations (cm^-1): 33, 49, 54, 75, 105, 120, 134, 149, 204, 217, 244, 267, 285, 300, 330, 332, 343, 385, 426, 450, 491, 499, 505, 516, 533, 565, 595, 612, 618, 656, 659, 714, 744, 761, 785, 822, 832, 860, 863, 910, 930, 947, 975, 979, 997, 1004, 1057, 1064, 1072, 1096, 1106, 1145, 1182, 1205, 1225, 1241, 1258, 1285, 1295, 1342, 1369, 1377, 1389, 1398, 1419, 1420, 1431, 1466, 1481, 1493, 1498, 1514, 1515, 1555, 1620, 1622, 1630, 1638, 1668, 1756, 3030, 3050, 3095, 3112, 3160, 3172, 3184, 3189, 3195, 3210, 3598, 3734, 3834
Zero-point energy: 161.9 kcal/mol
Entropy at 298.15 K (vibrations below 60 cm^-1 counted as 60): 552.2 J/(mol K)
Rotational constants (GHz): 0.823, 0.176, 0.148

Cc1c(C(N)=O)coc1NO, C6H8N2O3

Harmonic vibrations (cm^-1): 52, 66, 92, 158, 167, 202, 251, 260, 311, 360, 380, 389, 470, 520, 551, 625, 633, 693, 710, 760, 780, 824, 853, 945, 1003, 1070, 1081, 1111, 1122, 1196, 1265, 1278, 1354, 1384, 1422, 1460, 1474, 1490, 1494, 1589, 1631, 1693, 1759, 3055, 3127, 3142, 3269, 3524, 3593, 3724, 3824
Zero-point energy: 91.8 kcal/mol
Entropy at 298.15 K (vibrations below 60 cm^-1 counted as 60): 433.2 J/(mol K)
Rotational constants (GHz): 2.371, 0.700, 0.570